Heats of reaction, computed (isolated molecules, 298.15 K, from a machine-learned potential, ±0.03 eV)

| reaction | type | ΔH (eV) |
| --- | --- | --- |
| SC1CCC=C1C1CC1 + chlorine, ClCl ⇌ SC1CC(Cl)C=C1C1CC1 + hydrogen chloride, Cl | chlorination of a saturated carbon | -1.379 |
| SC1CCC=C1C1CC1 + hydrogen, [H][H] ⇌ CCCC1=CCCC1S | opening of the three-membered ring with hydrogen | -1.583 |